# Bonds broken and formed, calculated (isolated molecules, 298.15 K, bond dissociation enthalpies in kJ/mol, ±2 kJ/mol)

CCCC(CN)C(N)=O + OO → NC(=O)O + CCCC(O)CN; broken C-C in CCCC(CN)C(N)=O 369.0, O-O in OO 209.5; formed C-O in NC(=O)O 457.1, C-O in CCCC(O)CN 413.2; ΔH 578.5 - 870.3 = -291.8 kJ/mol

O=COCCc1cccs1 + ClCl → O=COCCl + ClCc1cccs1; broken C-C in O=COCCc1cccs1 313.9, Cl-Cl in ClCl 242.0; formed C-Cl in O=COCCl 336.9, C-Cl in ClCc1cccs1 285.8; ΔH 555.9 - 622.7 = -66.8 kJ/mol

COc1ccc(C=O)nc1 + C → CC + O=Cc1ccc(O)cn1; broken C-O in COc1ccc(C=O)nc1 280.4, C-H in C 438.0; formed C-C in CC 376.5, O-H in O=Cc1ccc(O)cn1 374.1; ΔH 718.4 - 750.6 = -32.2 kJ/mol

COc1cccc(OCC2CC2)c1 + C → CCOc1cccc(OC)c1 + C1CC1; broken C-C in COc1cccc(OCC2CC2)c1 406.5, C-H in C 438.0; formed C-C in CCOc1cccc(OC)c1 371.6, C-H in C1CC1 454.7; ΔH 844.5 - 826.3 = 18.2 kJ/mol